# Heats of reaction, calculated (isolated molecules, 298.15 K, from a machine-learned potential, ±1 kcal/mol)

reaction                                                                                                                reaction enthalpy (kcal/mol)
Cc1c[nH]c(NC(=O)Nc2cc(Cl)cc(Cl)c2Cl)n1 + Cl (hydrogen chloride) ⇌ Cc1c[nH]c(NC(=O)Nc2cccc(Cl)c2Cl)n1 + ClCl (chlorine)  28.2
Cc1nc(NC(=O)Nc2cccc(Cl)c2Cl)[nH]c1Cl + Cl (hydrogen chloride) ⇌ Cc1c[nH]c(NC(=O)Nc2cccc(Cl)c2Cl)n1 + ClCl (chlorine)    26.4